Calculated conformers (gas phase, atoms numbered as in the SMILES, hydrogens last, machine-learned potential, ±0.1 kcal/mol)

**C#C[C@@H]1CC[C@@](C#N)(/N=N/[C@@H]2CCC[C@H](Cl)C2)C1**

{"conformer": "1", "shape": "C5-C6-N9-N10 -119°; N9-N10-C11-C12 -121°; N10 on C11 equatorial; Cl16 on C15 equatorial", "energy_above_the_lowest_kcal_per_mol": 0.00}
{"conformer": "2", "shape": "C5-C6-N9-N10 105°; N9-N10-C11-C12 -122°; N10 on C11 equatorial; Cl16 on C15 equatorial", "energy_above_the_lowest_kcal_per_mol": 0.30}
{"conformer": "3", "shape": "C5-C6-N9-N10 109°; N9-N10-C11-C12 -118°; N10 on C11 equatorial; Cl16 on C15 equatorial", "energy_above_the_lowest_kcal_per_mol": 0.36}
{"conformer": "4", "shape": "C5-C6-N9-N10 -120°; N9-N10-C11-C12 120°; N10 on C11 equatorial; Cl16 on C15 equatorial", "energy_above_the_lowest_kcal_per_mol": 0.85}
{"conformer": "5", "shape": "C5-C6-N9-N10 -119°; N9-N10-C11-C12 5°; N10 on C11 equatorial; Cl16 on C15 equatorial", "energy_above_the_lowest_kcal_per_mol": 1.15}

**C=CN1CCN(C2CC2)CC1**

{"conformer": "1", "shape": "C1-C2-N3-C4 -144°; C5-N6-C7-C8 84°", "energy_above_the_lowest_kcal_per_mol": 0.00}
{"conformer": "2", "shape": "C1-C2-N3-C4 -143°; C5-N6-C7-C8 -148°", "energy_above_the_lowest_kcal_per_mol": 4.33}
{"conformer": "3", "shape": "C1-C2-N3-C4 155°; C5-N6-C7-C8 151°", "energy_above_the_lowest_kcal_per_mol": 7.48}
{"conformer": "4", "shape": "C1-C2-N3-C4 11°; C5-N6-C7-C8 152°", "energy_above_the_lowest_kcal_per_mol": 7.61}